## Enthalpies of isomers, calculated (gas phase, 298.15 K, machine-learned potential, ±0.3 kcal/mol)

### C8H11ClO2

isomer	relative enthalpy (kcal/mol)
O=C(O)C[C@@H]1CCC=C[C@H]1Cl	0.4
O=C(O)C[C@@H]1CCC=C[C@@H]1Cl	0.0

### C18H26NOPS2

isomer	relative enthalpy (kcal/mol)
CSc1cc(S)c2c(c1NC(C)=O)[C@@]1(P(C)C)CCCC[C@@H]1C2	3.9
CSc1cc(S)c2c(c1NC(C)=O)[C@@]1(P(C)C)CCCC[C@H]1C2	0.0